# Computed conformers of CP(C)CC(=N)OCCCl (isolated molecules, atoms numbered as in the SMILES, hydrogens last, ±0.4 kJ/mol)

{"conformer": "1", "shape": "C1-P2-C4-C5 -56°; P2-C4-C5-N6 88°; C4-C5-O7-C8 176°; C5-O7-C8-C9 -177°; O7-C8-C9-Cl10 68°", "delta_e_kj_per_mol": 0.00}
{"conformer": "2", "shape": "C1-P2-C4-C5 -45°; P2-C4-C5-N6 -87°; C4-C5-O7-C8 179°; C5-O7-C8-C9 82°; O7-C8-C9-Cl10 175°", "delta_e_kj_per_mol": 1.50}
{"conformer": "3", "shape": "C1-P2-C4-C5 -46°; P2-C4-C5-N6 -87°; C4-C5-O7-C8 -174°; C5-O7-C8-C9 -83°; O7-C8-C9-Cl10 -176°", "delta_e_kj_per_mol": 1.63}
{"conformer": "4", "shape": "C1-P2-C4-C5 173°; P2-C4-C5-N6 73°; C4-C5-O7-C8 179°; C5-O7-C8-C9 -78°; O7-C8-C9-Cl10 -63°", "delta_e_kj_per_mol": 2.08}
{"conformer": "5", "shape": "C1-P2-C4-C5 -46°; P2-C4-C5-N6 -88°; C4-C5-O7-C8 -178°; C5-O7-C8-C9 178°; O7-C8-C9-Cl10 67°", "delta_e_kj_per_mol": 2.64}